Isomers (computed, isolated molecules, 298.15 K, machine-learned potential, ±0.012 eV):

**C12H11FO4**

| isomer | ΔH relative to the lowest isomer listed (eV) |
| --- | --- |
| CC(=O)OC(=O)/C=C\[C@@H](O)c1ccc(F)cc1 | 0.048 |
| CC(=O)OC(=O)/C=C/[C@@H](O)c1ccc(F)cc1 | 0.000 |

**C5H5N5**

| isomer | ΔH relative to the lowest isomer listed (eV) |
| --- | --- |
| C/C=C/c1nnn(C#N)n1 | 2.069 |
| CNc1nncnc1C#N | 0.899 |
| N#Cc1nccc(NN)n1 | 0.472 |
| Nc1nccc2nn[nH]c12 | 0.000 |

**C14H18**

| isomer | ΔH relative to the lowest isomer listed (eV) |
| --- | --- |
| CC[C@@H]1C[C@@H]1/C=C\c1ccc(C)cc1 | 0.089 |
| CC[C@@H]1C[C@H]1/C=C\c1ccc(C)cc1 | 0.066 |
| CC[C@@H]1C[C@@H]1/C=C/c1ccc(C)cc1 | 0.034 |
| CC[C@@H]1C[C@H]1/C=C/c1ccc(C)cc1 | 0.000 |